A distorted molecule, computed positions (Å) and forces (eV/Å, ±0.009). Atoms in the order of the SMILES, hydrogens last

## CN(C)[C@@H]1O[C@@H]1C=O

Energy above the relaxed shape: 0.193 eV

17
positions, forces
C -0.134 -1.467 -1.341 -1.897 -0.124 -0.926
N -0.314 -0.515 -0.283 1.067 1.099 0.663
C -1.596 0.181 -0.334 0.074 0.174 0.254
C 0.762 0.445 -0.347 -0.154 -1.020 1.496
O 2.042 0.023 0.156 -0.998 0.375 0.025
C 1.279 1.008 0.895 0.206 0.437 0.713
C 0.674 0.539 2.203 -0.071 0.566 0.824
O 0.237 1.308 3.056 0.605 -0.951 -1.392
H 0.801 -1.947 -1.259 1.118 -0.441 0.179
H -0.215 -1.007 -2.362 -0.015 -0.276 0.574
H -0.921 -2.234 -1.228 0.343 0.280 -0.291
H -2.371 -0.570 -0.245 -0.215 -0.048 -0.009
H -1.714 0.688 -1.299 -0.176 0.193 0.066
H -1.724 0.909 0.507 0.351 -0.631 -0.742
H 0.823 1.060 -1.198 0.095 0.616 -1.342
H 1.699 2.028 0.907 -0.259 -0.612 -0.001
H 0.677 -0.561 2.351 -0.072 0.359 -0.091